Effects of one substituent (calculated, isolated molecules, 298.15 K, ±1.8 to 4 kJ/mol)

**Bond dissociation enthalpy**

substituent: molecule, product, bond dissociation enthalpy (kJ/mol)
vinyl: C=CCCCCO, C=C[CH]CCCO + [H], 353.2
formyl: O=CCCCCO, O=C[CH]CCCO + [H], 365.8
acetyl: CC(=O)CCCCO, CC(=O)[CH]CCCO + [H], 378.5
cyano: N#CCCCCO, N#C[CH]CCCO + [H], 387.6
mercapto: OCCCCS, OCCC[CH]S + [H], 391.0
acetamido: CC(=O)NCCCCO, CC(=O)N[CH]CCCO + [H], 393.1
hydroxy: OCCCCO, O[CH]CCCO + [H], 399.8
dimethylamino: CN(C)CCCCO, CN(C)[CH]CCCO + [H], 400.0
methoxy: COCCCCO, CO[CH]CCCO + [H], 400.2
isopropyl: CC(C)CCCCO, CC(C)[CH]CCCO + [H], 414.6
tert-butyl: CC(C)(C)CCCCO, CC(C)(C)[CH]CCCO + [H], 415.2
methylsulfonyl: CS(=O)(=O)CCCCO, CS(=O)(=O)[CH]CCCO + [H], 415.4

H: Nc1ccccc1, Nc1c[c]ccc1 + [H], 470.3
2-oxopropyl: CC(=O)Cc1ccc(N)cc1, CC(=O)Cc1[c]cc(N)cc1 + [H], 470.5
methoxymethyl: COCc1ccc(N)cc1, COCc1[c]cc(N)cc1 + [H], 470.7
2-thienyl: Nc1ccc(-c2cccs2)cc1, Nc1c[c]c(-c2cccs2)cc1 + [H], 470.8
cyclopropyl: Nc1ccc(C2CC2)cc1, Nc1c[c]c(C2CC2)cc1 + [H], 470.8
2-furyl: Nc1ccc(-c2ccco2)cc1, Nc1c[c]c(-c2ccco2)cc1 + [H], 471.2
cyanomethyl: N#CCc1ccc(N)cc1, N#CCc1[c]cc(N)cc1 + [H], 472.3
chloromethyl: Nc1ccc(CCl)cc1, Nc1c[c]c(CCl)cc1 + [H], 472.5
methylthio: CSc1ccc(N)cc1, CSc1[c]cc(N)cc1 + [H], 473.0
hydroxy: Nc1ccc(O)cc1, Nc1c[c]c(O)cc1 + [H], 473.0
mercapto: Nc1ccc(S)cc1, Nc1c[c]c(S)cc1 + [H], 473.5
methylsulfonyl: CS(=O)(=O)c1ccc(N)cc1, CS(=O)(=O)c1[c]cc(N)cc1 + [H], 478.5

**Imine formation with methylamine with CN**

substituent: molecule, product, reaction enthalpy (kJ/mol)
bromo: CC(C)(C)c1cccc(C(=O)CBr)c1, CN=C(CBr)c1cccc(C(C)(C)C)c1 + O, -5.0
chloro: CC(C)(C)c1cccc(C(=O)CCl)c1, CN=C(CCl)c1cccc(C(C)(C)C)c1 + O, -4.0
acetoxy: CC(=O)OCC(=O)c1cccc(C(C)(C)C)c1, CN=C(COC(C)=O)c1cccc(C(C)(C)C)c1 + O, -3.1
vinyl: C=CCC(=O)c1cccc(C(C)(C)C)c1, C=CCC(=NC)c1cccc(C(C)(C)C)c1 + O, -2.5
ethynyl: C#CCC(=O)c1cccc(C(C)(C)C)c1, C#CCC(=NC)c1cccc(C(C)(C)C)c1 + O, -0.1
methylthio: CSCC(=O)c1cccc(C(C)(C)C)c1, CN=C(CSC)c1cccc(C(C)(C)C)c1 + O, 0.4
acetamido: CC(=O)NCC(=O)c1cccc(C(C)(C)C)c1, CN=C(CNC(C)=O)c1cccc(C(C)(C)C)c1 + O, 1.0
carboxy: CC(C)(C)c1cccc(C(=O)CC(=O)O)c1, CN=C(CC(=O)O)c1cccc(C(C)(C)C)c1 + O, 1.1
dimethylamino: CN(C)CC(=O)c1cccc(C(C)(C)C)c1, CN=C(CN(C)C)c1cccc(C(C)(C)C)c1 + O, 2.1
amino: CC(C)(C)c1cccc(C(=O)CN)c1, CN=C(CN)c1cccc(C(C)(C)C)c1 + O, 3.9
methyl: CCC(=O)c1cccc(C(C)(C)C)c1, CCC(=NC)c1cccc(C(C)(C)C)c1 + O, 6.3
aminomethyl: CC(C)(C)c1cccc(C(=O)CCN)c1, CN=C(CCN)c1cccc(C(C)(C)C)c1 + O, 7.5